# Bond lengths and angles of CCc1nc(C=O)c[nH]1 (calculated, gas phase, atoms numbered as in the SMILES, hydrogens last)

bond: length (Å)
C1-C2: 1.528
C2-C3: 1.489
C3:N4: 1.310
N4:C5: 1.381
C5-C6: 1.461
C6=O7: 1.213
C5:C8: 1.371
C8:N9: 1.366
N9:C3: 1.370
C1-H10: 1.088
C1-H11: 1.089
C1-H12: 1.088
C2-H13: 1.088
C2-H14: 1.091
C6-H15: 1.102
C8-H16: 1.074
N9-H17: 1.004

angle: value (degrees)
C1-C2-C3: 112.2
C2-C3-N4: 126.2
C2-C3-N9: 123.0
N4-C3-N9: 110.8
C3-N4-C5: 105.7
N4-C5-C6: 121.6
N4-C5-C8: 110.5
C6-C5-C8: 127.9
C5-C6-O7: 123.9
C5-C8-N9: 104.9
C8-N9-C3: 108.1